# Calculated bonds broken and formed (gas phase, 298.15 K, bond dissociation enthalpies in kJ/mol, machine-learned potential, ±2 kJ/mol)

CC(=O)C1CCCC(C=O)O1 + methane (C) → acetaldehyde (CC=O) + CC(=O)C1CCCCO1: ΔH 15.4 kJ/mol
  broken: C-C in CC(=O)C1CCCC(C=O)O1 334.1, C-H in methane (C) 438.0
  formed: C-C in acetaldehyde (CC=O) 353.0, C-H in CC(=O)C1CCCCO1 403.7